**Bonds broken and formed (calculated, gas phase, 298.15 K, bond dissociation enthalpies in kcal/mol, from a machine-learned potential, ±0.5 kcal/mol)**

C=CCC(CO)CO + O (water) → C=CCO (allyl alcohol) + OCCCO; broken C-C in C=CCC(CO)CO 75.8, O-H in O (water) 118.6; formed C-O in C=CCO (allyl alcohol) 79.2, C-H in OCCCO 101.0; ΔH 194.4 - 180.2 = 14.2 kcal/mol

C#CCC(O)NC(C)=O + OO (hydrogen peroxide) → C#CCO (hydroxymethylacetylene) + CC(=O)NC(O)O; broken C-C in C#CCC(O)NC(C)=O 74.4, O-O in OO (hydrogen peroxide) 50.1; formed C-O in C#CCO (hydroxymethylacetylene) 80.6, C-O in CC(=O)NC(O)O 97.0; ΔH 124.5 - 177.6 = -53.1 kcal/mol

NN=CC(F)F + N (ammonia) → NN (hydrazine) + N=CC(F)F; broken N-N in NN=CC(F)F 65.8, N-H in N (ammonia) 107.2; formed N-N in NN (hydrazine) 65.4, N-H in N=CC(F)F 90.8; ΔH 173.0 - 156.2 = 16.8 kcal/mol